Electron affinities of radicals, calculated (gas phase, 298.15 K, ±0.5 kcal/mol)

{"radical": "CC(C)c1csc([O])n1", "anion": "CC(C)c1csc([O-])n1", "electron_affinity_kcal_per_mol": 59.9}